Conformers (computed, isolated molecules, atoms numbered as in the SMILES, hydrogens last, ±0.1 kcal/mol)

**CS[C@H](C=O)/C=C/Cl**

{"conformer": "1", "shape": "C1-S2-C3-C4 69°; S2-C3-C4-O5 -101°; S2-C3-C6-C7 108°", "relative_energy_kcal_per_mol": 0.00}
{"conformer": "2", "shape": "C1-S2-C3-C4 70°; S2-C3-C4-O5 -102°; S2-C3-C6-C7 -104°", "relative_energy_kcal_per_mol": 0.36}
{"conformer": "3", "shape": "C1-S2-C3-C4 -67°; S2-C3-C4-O5 101°; S2-C3-C6-C7 -119°", "relative_energy_kcal_per_mol": 0.44}
{"conformer": "4", "shape": "C1-S2-C3-C4 -70°; S2-C3-C4-O5 104°; S2-C3-C6-C7 12°", "relative_energy_kcal_per_mol": 0.91}
{"conformer": "5", "shape": "C1-S2-C3-C4 -71°; S2-C3-C4-O5 104°; S2-C3-C6-C7 134°", "relative_energy_kcal_per_mol": 1.25}

**CS[C@H](C=O)/C=C\Cl**

{"conformer": "1", "shape": "C1-S2-C3-C4 69°; S2-C3-C4-O5 -104°; S2-C3-C6-C7 -87°", "relative_energy_kcal_per_mol": 0.00}
{"conformer": "2", "shape": "C1-S2-C3-C4 -69°; S2-C3-C4-O5 100°; S2-C3-C6-C7 -106°", "relative_energy_kcal_per_mol": 0.91}
{"conformer": "3", "shape": "C1-S2-C3-C4 -166°; S2-C3-C4-O5 -118°; S2-C3-C6-C7 -107°", "relative_energy_kcal_per_mol": 1.22}
{"conformer": "4", "shape": "C1-S2-C3-C4 -93°; S2-C3-C4-O5 -119°; S2-C3-C6-C7 -83°", "relative_energy_kcal_per_mol": 2.48}
{"conformer": "5", "shape": "C1-S2-C3-C4 -62°; S2-C3-C4-O5 -3°; S2-C3-C6-C7 -133°", "relative_energy_kcal_per_mol": 3.44}

**CN[C@]1(C=O)CCSC1**

{"conformer": "1", "shape": "C1-N2-C3-C4 76°; N2-C3-C4-O5 -149°", "relative_energy_kcal_per_mol": 0.00}
{"conformer": "2", "shape": "C1-N2-C3-C4 64°; N2-C3-C4-O5 -100°", "relative_energy_kcal_per_mol": 0.47}
{"conformer": "3", "shape": "C1-N2-C3-C4 -70°; N2-C3-C4-O5 156°", "relative_energy_kcal_per_mol": 0.54}
{"conformer": "4", "shape": "C1-N2-C3-C4 -72°; N2-C3-C4-O5 -11°", "relative_energy_kcal_per_mol": 0.60}
{"conformer": "5", "shape": "C1-N2-C3-C4 -64°; N2-C3-C4-O5 -29°", "relative_energy_kcal_per_mol": 1.10}

**Sc1ncno1**

{"conformer": "1", "shape": "H7-S1-C2-N3 -2°", "relative_energy_kcal_per_mol": 0.00}
{"conformer": "2", "shape": "H7-S1-C2-N3 -179°", "relative_energy_kcal_per_mol": 0.03}